Bond lengths and angles, computed (isolated molecules, atoms numbered as in the SMILES, hydrogens last)

C=C(F)CO/C=C/OC(C)=O:

bond: length (Å)
C1=C2: 1.321
C2-F3: 1.348
C2-C4: 1.490
C4-O5: 1.408
O5-C6: 1.356
C6=C7: 1.332
C7-O8: 1.387
O8-C9: 1.357
C9-C10: 1.497
C9=O11: 1.201
C1-H12: 1.076
C1-H13: 1.078
C4-H14: 1.095
C4-H15: 1.095
C6-H16: 1.079
C7-H17: 1.076
C10-H18: 1.087
C10-H19: 1.088
C10-H20: 1.084

angle: value (degrees)
C1-C2-F3: 121.2
C1-C2-C4: 128.8
F3-C2-C4: 110.0
C2-C4-O5: 108.8
C4-O5-C6: 115.3
O5-C6-C7: 126.3
C6-C7-O8: 116.8
C7-O8-C9: 116.5
O8-C9-C10: 110.2
O8-C9-O11: 123.6
C10-C9-O11: 126.2

C=C(F)CO/C=C/c1ccc(C#N)cc1:

bond: length (Å)
C1=C2: 1.321
C2-F3: 1.348
C2-C4: 1.490
C4-O5: 1.410
O5-C6: 1.350
C6=C7: 1.340
C7-C8: 1.465
C8:C9: 1.399
C9:C10: 1.386
C10:C11: 1.395
C11-C12: 1.433
C12#N13: 1.158
C11:C14: 1.397
C14:C15: 1.384
C15:C8: 1.401
C1-H16: 1.076
C1-H17: 1.078
C4-H18: 1.094
C4-H19: 1.094
C6-H20: 1.080
C7-H21: 1.081
C9-H22: 1.082
C10-H23: 1.080
C14-H24: 1.080
C15-H25: 1.081

angle: value (degrees)
C1-C2-F3: 121.2
C1-C2-C4: 129.1
F3-C2-C4: 109.7
C2-C4-O5: 108.7
C4-O5-C6: 116.1
O5-C6-C7: 127.3
C6-C7-C8: 123.3
C7-C8-C9: 118.8
C7-C8-C15: 123.0
C9-C8-C15: 118.2
C8-C9-C10: 121.3
C9-C10-C11: 119.7
C10-C11-C12: 120.2
C10-C11-C14: 119.8

C=C(F)CO/C=C\c1ccc(C(F)(F)F)cc1:

bond: length (Å)
C1=C2: 1.322
C2-F3: 1.348
C2-C4: 1.496
C4-O5: 1.412
O5-C6: 1.359
C6=C7: 1.339
C7-C8: 1.460
C8:C9: 1.403
C9:C10: 1.386
C10:C11: 1.391
C11-C12: 1.497
C12-F13: 1.343
C12-F14: 1.337
C12-F15: 1.339
C11:C16: 1.389
C16:C17: 1.387
C17:C8: 1.400
C1-H18: 1.078
C1-H19: 1.078
C4-H20: 1.094
C4-H21: 1.089
C6-H22: 1.084
C7-H23: 1.082
C9-H24: 1.078
C10-H25: 1.081
C16-H26: 1.080
C17-H27: 1.082

angle: value (degrees)
C1-C2-F3: 121.2
C1-C2-C4: 128.5
F3-C2-C4: 110.3
C2-C4-O5: 112.1
C4-O5-C6: 114.4
O5-C6-C7: 123.9
C6-C7-C8: 129.3
C7-C8-C9: 123.9
C7-C8-C17: 117.9
C9-C8-C17: 118.2
C8-C9-C10: 120.6
C9-C10-C11: 120.3
C10-C11-C12: 119.4
C10-C11-C16: 120.0

C=C(F)CO/C=C/c1ccncc1:

bond: length (Å)
C1=C2: 1.321
C2-F3: 1.348
C2-C4: 1.490
C4-O5: 1.410
O5-C6: 1.351
C6=C7: 1.340
C7-C8: 1.464
C8:C9: 1.395
C9:C10: 1.388
C10:N11: 1.334
N11:C12: 1.337
C12:C13: 1.386
C13:C8: 1.398
C1-H14: 1.076
C1-H15: 1.078
C4-H16: 1.094
C4-H17: 1.094
C6-H18: 1.080
C7-H19: 1.081
C9-H20: 1.082
C10-H21: 1.082
C12-H22: 1.082
C13-H23: 1.081

angle: value (degrees)
C1-C2-F3: 121.2
C1-C2-C4: 129.1
F3-C2-C4: 109.7
C2-C4-O5: 108.9
C4-O5-C6: 116.0
O5-C6-C7: 127.2
C6-C7-C8: 123.2
C7-C8-C9: 119.6
C7-C8-C13: 123.9
C9-C8-C13: 116.5
C8-C9-C10: 119.7
C9-C10-N11: 124.0
C10-N11-C12: 116.2
N11-C12-C13: 124.3

C=C(N)CO/C=C/B(O)O:

bond: length (Å)
C1=C2: 1.337
C2-N3: 1.393
C2-C4: 1.495
C4-O5: 1.426
O5-C6: 1.347
C6=C7: 1.342
C7-B8: 1.545
B8-O9: 1.371
B8-O10: 1.365
C1-H11: 1.078
C1-H12: 1.081
N3-H13: 1.008
N3-H14: 1.007
C4-H15: 1.090
C4-H16: 1.094
C6-H17: 1.081
C7-H18: 1.083
O9-H19: 0.956
O10-H20: 0.959

angle: value (degrees)
C1-C2-N3: 125.0
C1-C2-C4: 121.2
N3-C2-C4: 113.5
C2-C4-O5: 108.0
C4-O5-C6: 116.3
O5-C6-C7: 128.2
C6-C7-B8: 119.5
C7-B8-O9: 123.1
C7-B8-O10: 119.7
O9-B8-O10: 117.3